Computed electron affinities of radicals (gas phase, 298.15 K, ±0.6 kcal/mol)

radical: anion; electron affinity (kcal/mol)
- COC(=O)c1cccc(C[CH]C(=O)O)c1: COC(=O)c1cccc(C[CH-]C(=O)O)c1; 47.5
- COC(=O)c1cccc(CCC([O])=O)c1: COC(=O)c1cccc(CCC(=O)[O-])c1; 84.2